## Calculated bonds broken and formed (isolated molecules, 298.15 K, bond dissociation enthalpies in kJ/mol, from a machine-learned potential, ±2 kJ/mol)

C=CCCN(C)C=O + S -> C=CS + CCN(C)C=O
Broken: C-C in C=CCCN(C)C=O 424, S-H in S 380
Formed: C-S in C=CS 361, C-H in CCN(C)C=O 427
ΔH = 804 - 788 = 16 kJ/mol

C=CCN(C)C=O + C -> CN(C)C=O + C=CC
Broken: N-C in C=CCN(C)C=O 329, C-H in C 438
Formed: N-C in CN(C)C=O 387, C-H in C=CC 366
ΔH = 767 - 753 = 14 kJ/mol

C=CCN(C=O)CF + C -> C=CCN(C=O)CC + F
Broken: C-F in C=CCN(C=O)CF 458, C-H in C 438
Formed: C-C in C=CCN(C=O)CC 348, F-H in F 570
ΔH = 896 - 918 = -22 kJ/mol